## Computed conformers (gas phase, atoms numbered as in the SMILES, hydrogens last, from a machine-learned potential, ±0.1 kcal/mol)

### C[C@H]1C[C@@]1(F)OC(=O)c1ccc2ncncc2c1

conformer: shape | ΔE (kcal/mol)
- 1: C3-C4-O6-C7 145°; C4-O6-C7-O8 -2°; O6-C7-C9-C10 178° | 0.00
- 2: C3-C4-O6-C7 145°; C4-O6-C7-O8 -2°; O6-C7-C9-C10 -1° | 0.21
- 3: C3-C4-O6-C7 -68°; C4-O6-C7-O8 0°; O6-C7-C9-C10 1° | 0.80

### O=C(O)Oc1nnn(CCO[C@H](CSc2ncco2)C(=O)O)n1

- 1: O1-C2-O3-H24 0°; O1-C2-O4-C5 1°; C2-O4-C5-N6 91°; N7-N8-C9-C10 -109°; N8-C9-C10-O11 71°; hydrogen bond O22-H···O1 1.85 Å | 0.00
- 2: O1-C2-O3-H24 0°; O1-C2-O4-C5 -1°; C2-O4-C5-N6 -94°; N7-N8-C9-C10 -108°; N8-C9-C10-O11 63° | 1.09
- 3: O1-C2-O3-H24 0°; O1-C2-O4-C5 -1°; C2-O4-C5-N6 -92°; N7-N8-C9-C10 -110°; N8-C9-C10-O11 63° | 2.18
- 4: O1-C2-O3-H24 -175°; O1-C2-O4-C5 -179°; C2-O4-C5-N6 157°; N7-N8-C9-C10 -128°; N8-C9-C10-O11 54°; hydrogen bond O3-H···N23 1.80 Å | 5.20
- 5: O1-C2-O3-H24 1°; O1-C2-O4-C5 -4°; C2-O4-C5-N6 100°; N7-N8-C9-C10 -98°; N8-C9-C10-O11 -66°; hydrogen bond O22-H···O11 1.97 Å; hydrogen bond O22-H···N23 2.17 Å | 6.60